Vibrations of CC(C)(C)[C@H]1CCC[C@H](F)C1, C10H19F, computed (gas phase, harmonic)

Frequencies (harmonic, cm-1): 25, 94, 144, 188, 235, 249, 261, 275, 280, 329, 338, 359, 395, 418, 443, 476, 503, 525, 678, 759, 816, 836, 873, 905, 908, 944, 949, 956, 957, 991, 1023, 1040, 1056, 1067, 1080, 1116, 1149, 1175, 1207, 1232, 1263, 1280, 1283, 1303, 1338, 1345, 1368, 1382, 1393, 1396, 1400, 1403, 1405, 1415, 1430, 1475, 1482, 1488, 1492, 1495, 1498, 1504, 1514, 1518, 1528, 3003, 3021, 3026, 3028, 3031, 3033, 3037, 3042, 3065, 3086, 3092, 3095, 3097, 3099, 3102, 3105, 3113, 3117, 3118
Zero-point energy: 172.9 kcal/mol
Entropy at 298.15 K (vibrations below 60 cm^-1 counted as 60): 435.4 J/(mol K)
Rotational constants (GHz): 1.804, 0.730, 0.644